Distorted molecules: computed positions (Å), relaxed positions (Å), forces (kcal/mol/Å, ±0.2) and work on the way back, half of force times distance (kcal/mol); atoms in the order of the SMILES, hydrogens last

## CP(C)[C@@H](N)C(=O)NCc1ccc(Cl)cc1

{"atoms": ["C", "P", "C", "C", "N", "C", "O", "N", "C", "C", "C", "C", "C", "Cl", "C", "C", "H", "H", "H", "H", "H", "H", "H", "H", "H", "H", "H", "H", "H", "H", "H", "H"],
 "positions": [[0.279, 0.419, 3.41], [-0.859, 1.348, 2.458], [0.207, 1.723, 0.975], [-2.126, 0.044, 1.833], [-3.234, 0.797, 1.149], [-1.408, -0.943, 0.717], [-0.693, -1.906, 1.133], [-1.584, -0.737, -0.392], [-0.826, -1.437, -1.583], [0.318, -1.14, -1.915], [1.568, -1.41, -1.041], [2.807, -0.888, -1.419], [2.821, 0.2, -2.251], [4.508, 1.019, -2.352], [1.979, 0.746, -2.983], [0.462, 0.169, -2.76], [1.083, 0.939, 3.635], [0.705, -0.522, 2.759], [-0.184, 0.07, 4.305], [-0.488, 2.043, 0.106], [0.967, 2.349, 1.22], [0.818, 0.767, 0.573], [-2.399, -0.475, 2.644], [-3.899, 0.329, 0.946], [-3.293, 1.497, 1.726], [-2.195, 0.214, -0.754], [-0.871, -2.576, -1.101], [-1.584, -1.545, -2.551], [1.489, -2.168, -0.371], [3.713, -1.382, -0.749], [2.03, 1.457, -3.568], [-0.282, 0.571, -3.268]],
 "relaxed_positions": [[0.308, 0.359, 3.33], [-0.835, 1.397, 2.35], [0.201, 1.691, 0.864], [-2.04, 0.1, 1.735], [-3.142, 0.804, 1.078], [-1.379, -0.895, 0.805], [-0.644, -1.78, 1.224], [-1.645, -0.715, -0.508], [-0.944, -1.474, -1.527], [0.433, -0.927, -1.803], [1.539, -1.408, -1.103], [2.8, -0.86, -1.303], [2.949, 0.178, -2.213], [4.519, 0.868, -2.468], [1.866, 0.671, -2.927], [0.612, 0.109, -2.717], [1.158, 0.978, 3.621], [0.654, -0.506, 2.766], [-0.188, 0.019, 4.238], [-0.41, 2.102, 0.061], [0.954, 2.435, 1.124], [0.703, 0.789, 0.511], [-2.332, -0.462, 2.627], [-3.97, 0.222, 1.039], [-3.38, 1.637, 1.599], [-2.194, 0.096, -0.742], [-0.873, -2.504, -1.181], [-1.548, -1.455, -2.432], [1.401, -2.2, -0.379], [3.659, -1.228, -0.762], [2.007, 1.474, -3.634], [-0.237, 0.488, -3.272]],
 "forces": [[-32.7, -128.7, -58.2], [-26.2, 22.4, -35.3], [-52.8, -99.5, -60.5], [51.4, 35.1, -132.2], [309.3, 56.3, 11.2], [59.6, -85.3, 399.3], [-8.5, 21.1, 6.5], [-93.1, 165.6, -444.2], [-389.5, -201.3, 94.9], [381.6, 235.3, -74.1], [-31.6, 41.1, -121.3], [-0.8, -69.3, 98.9], [192.9, -22.7, 61.1], [-24.5, -16.7, 0.8], [-259.7, -126.7, 55.4], [179.0, -110.0, 80.2], [85.2, 65.1, 26.8], [-28.2, 44.7, 37.4], [-5.3, -10.4, 14.5], [33.2, -1.9, 32.9], [40.8, 58.0, 14.9], [-36.5, 38.1, 20.2], [-24.7, -54.1, 65.7], [-252.0, -167.6, -62.0], [-42.5, 119.0, 75.2], [48.2, -76.8, 42.4], [3.0, 57.2, -29.2], [33.3, 16.9, 61.4], [-5.5, -47.1, 45.7], [-47.6, 46.4, -51.7], [22.3, 158.1, -123.8], [-78.1, 37.6, -53.0]],
 "work": [[5.7], [2.1], [5.1], [9.7], [14.0], [16.4], [1.4], [30.4], [29.4], [42.9], [4.3], [4.8], [13.8], [1.1], [21.0], [18.4], [4.3], [1.2], [-0.2], [0.5], [1.5], [1.9], [-1.7], [15.0], [5.4], [4.8], [3.2], [5.0], [0.8], [5.2], [5.2], [-3.2]]}

Sum of the work: 269.3 kcal/mol. Energy above the relaxed shape: 262.5 kcal/mol

## C#CCC/N=C(/CCc1ccccc1)OC

{"atoms": ["C", "C", "C", "C", "N", "C", "C", "C", "C", "C", "C", "C", "C", "C", "O", "C", "H", "H", "H", "H", "H", "H", "H", "H", "H", "H", "H", "H", "H", "H", "H", "H", "H"],
 "positions": [[2.242, -1.793, -4.516], [1.708, -1.056, -3.697], [1.14, -0.217, -2.611], [2.052, 0.656, -2.085], [1.39, 1.547, -1.103], [1.204, 1.201, -0.029], [0.436, 2.087, 1.072], [-1.081, 1.976, 0.839], [-1.707, 0.619, 1.057], [-2.077, 0.3, 2.341], [-2.553, -1.083, 2.47], [-2.63, -1.95, 1.559], [-2.226, -1.569, 0.262], [-1.688, -0.342, 0.015], [1.649, -0.142, 0.395], [1.524, -0.6, 1.775], [2.783, -2.333, -5.373], [0.62, -0.946, -1.871], [0.287, 0.164, -3.103], [2.465, 1.32, -2.825], [2.895, 0.213, -1.586], [0.777, 2.996, 0.882], [0.654, 1.733, 2.062], [-1.482, 2.787, 1.446], [-1.24, 2.282, -0.214], [-2.084, 0.941, 3.142], [-2.854, -1.296, 3.58], [-3.015, -2.981, 1.719], [-2.292, -2.352, -0.554], [-1.475, 0.02, -0.972], [2.101, 0.064, 2.376], [0.38, -0.567, 2.031], [1.983, -1.607, 1.723]],
 "relaxed_positions": [[2.275, -1.782, -4.557], [1.719, -1.118, -3.718], [1.084, -0.296, -2.691], [2.067, 0.707, -2.079], [1.386, 1.571, -1.127], [1.206, 1.135, 0.05], [0.468, 2.002, 1.041], [-1.05, 1.983, 0.797], [-1.657, 0.63, 1.04], [-2.091, 0.264, 2.315], [-2.58, -1.014, 2.563], [-2.641, -1.947, 1.533], [-2.219, -1.591, 0.255], [-1.736, -0.31, 0.013], [1.64, -0.106, 0.397], [1.507, -0.576, 1.734], [2.756, -2.37, -5.298], [0.694, -0.938, -1.901], [0.244, 0.248, -3.124], [2.471, 1.333, -2.871], [2.891, 0.16, -1.619], [0.833, 3.015, 0.895], [0.679, 1.712, 2.068], [-1.514, 2.717, 1.457], [-1.228, 2.298, -0.231], [-2.045, 0.988, 3.12], [-2.917, -1.28, 3.554], [-3.02, -2.942, 1.721], [-2.271, -2.308, -0.552], [-1.411, -0.033, -0.982], [2.075, 0.043, 2.428], [0.464, -0.623, 2.038], [1.926, -1.578, 1.727]],
 "forces": [[14.1, -0.4, -24.3], [24.2, -28.3, -12.1], [-89.5, -152.1, -45.6], [67.5, 107.6, 64.6], [39.1, 71.6, -231.5], [-45.3, -96.6, 283.7], [-15.8, -133.8, -29.6], [6.0, 21.4, -31.8], [33.7, 32.5, 14.4], [-23.7, -100.7, -67.2], [1.2, 139.5, 208.0], [-12.8, -112.1, -115.9], [4.5, -50.0, -37.9], [-25.9, 21.0, 15.2], [-10.1, 27.8, -4.4], [-46.7, 4.8, -41.5], [-31.2, 26.6, 47.1], [29.9, 26.3, -16.6], [-22.3, 34.8, -6.3], [1.8, 3.2, -11.3], [5.6, -14.7, 1.9], [28.3, 95.3, -10.6], [8.0, 2.2, 9.8], [-13.8, -7.8, 4.1], [-1.1, -1.5, 9.4], [1.4, 32.1, 36.8], [9.2, -1.1, -50.0], [8.0, 22.2, -1.3], [2.2, 27.2, 22.1], [8.4, -4.4, -7.8], [6.3, 5.8, 19.8], [52.9, -11.4, -0.2], [-14.4, 12.9, 9.3]],
 "work": [[0.7], [1.1], [10.3], [3.4], [3.6], [14.3], [5.9], [0.8], [0.9], [2.9], [14.5], [1.4], [0.7], [0.9], [0.5], [1.3], [1.7], [1.5], [2.0], [0.3], [0.3], [1.6], [0.1], [0.5], [-0.1], [0.4], [0.4], [0.4], [0.6], [0.4], [0.4], [2.5], [0.6]]}

Sum of the work: 77.1 kcal/mol. Energy above the relaxed shape: 73.2 kcal/mol